Enthalpies of isomers (calculated, isolated molecules, 298.15 K):

**C14H16O2 (±0.011 eV)**

isomer	ΔH relative to the lowest isomer listed (eV)
COC(=O)C/C=C/c1cccc(C2CC2)c1	0.000
COC(=O)C/C=C\c1cccc(C2CC2)c1	0.029

**C15H19F3N2OS (±0.014 eV)**

isomer	ΔH relative to the lowest isomer listed (eV)
O=C[C@H]1CC[C@H](NCc2ccncc2)C[C@@H]1SCC(F)(F)F	0.000
O=C[C@H]1CC[C@@H](NCc2ccncc2)C[C@H]1SCC(F)(F)F	0.070
O=C[C@H]1CC[C@@H](NCc2ccncc2)C[C@@H]1SCC(F)(F)F	0.095
O=C[C@H]1CC[C@H](NCc2ccncc2)C[C@H]1SCC(F)(F)F	0.130

**C13H11N3O (±0.03 eV)**

isomer	ΔH relative to the lowest isomer listed (eV)
CC(=O)Nc1ccc(-c2ccc(C#N)cc2)[nH]1	0.000
N#Cc1ccc(-c2nccc(CCO)n2)cc1	0.546
c1ccc2c(c1)ccn2COc1cnccn1	0.940
CN(c1ccccc1)c1cnc2ocnc2c1	1.033
c1ccc2c(CCc3nnco3)cncc2c1	1.043
C#Cc1nc(NC(C)=O)nc2cc(C)ccc12	1.085
CC(=O)Nc1ccccc1C#Cc1c[nH]cn1	1.289
c1ccc(OCc2n[nH]c3ccncc23)cc1	1.304
c1ncc(CCc2ccc3oncc3c2)cn1	1.832
N#Cc1cccc(NC(=O)NC#CC2CC2)c1	2.607
CCOc1ccccc1C#Cc1cnncn1	3.627